## Computed dissociation curves of NC=S and fluorobenzene (Fc1ccccc1), S···C (gas phase, molecules kept rigid in the shapes that they have in contact, zero with the same shapes far apart, ±0.004 eV)

distance (Å)  interaction energy (eV)
3.38          -0.118
3.58          -0.193
3.78          -0.211
3.98          -0.201
4.18          -0.180
4.48          -0.144
4.78          -0.111
5.28          -0.072
5.78          -0.047
6.78          -0.022
7.78          -0.012
9.78          -0.005